Computed enthalpies of homolysis (gas phase, 298.15 K, from a machine-learned potential, ±0.4 kcal/mol)

**NC1CC(S)CCC1=O**

bond: radicals formed, enthalpy of homolysis (kcal/mol)
- N-H: [NH]C1CC(S)CCC1=O + hydrogen atom ([H]), 101.1
- C-H: NC1[CH]C(S)CCC1=O + hydrogen atom ([H]), 98.1
- C-H: NC1CC(S)[CH]CC1=O + hydrogen atom ([H]), 97.9
- C-H: NC1CC(S)C[CH]C1=O + hydrogen atom ([H]), 93.1
- C-H: NC1C[C](S)CCC1=O + hydrogen atom ([H]), 93.0
- S-H: NC1CC([S])CCC1=O + hydrogen atom ([H]), 87.6
- C-N: amino radical ([NH2]) + O=C1[CH]CC(S)CC1, 79.1
- C-H: N[C]1CC(S)CCC1=O + hydrogen atom ([H]), 74.4
- C-S: NC1C[CH]CCC1=O + sulfanyl radical ([SH]), 74.1

**CC(S)CCC=O**

- C-H: [CH2]C(S)CCC=O + hydrogen atom ([H]), 100.9
- C-H: CC(S)[CH]CC=O + hydrogen atom ([H]), 98.8
- C-H: C[C](S)CCC=O + hydrogen atom ([H]), 93.9
- C-H: CC(S)C[CH]C=O + hydrogen atom ([H]), 91.4
- C-H: CC(S)CC[C]=O + hydrogen atom ([H]), 89.6
- S-H: CC([S])CCC=O + hydrogen atom ([H]), 87.6
- C-C: [CH2]CC(C)S + formyl radical ([CH]=O), 84.6
- C-C: methyl radical ([CH3]) + O=CCC[CH]S, 84.6
- C-C: C[CH]S + [CH2]CC=O, 84.1
- C-C: [CH2]C(C)S + [CH2]C=O, 82.7
- C-S: C[CH]CCC=O + sulfanyl radical ([SH]), 74.8

**N#CCNCC#N**

- C-C: [C]#N + [CH2]NCC#N, 111.4
- N-H: N#CC[N]CC#N + hydrogen atom ([H]), 99.2
- C-H: N#C[CH]NCC#N + hydrogen atom ([H]), 85.4
- C-N: [CH2]C#N + N#CC[NH], 75.4

**C=CC1COC(Br)C1**

- C-H: [CH]=CC1COC(Br)C1 + hydrogen atom ([H]), 111.6
- C-H: C=[C]C1COC(Br)C1 + hydrogen atom ([H]), 108.6
- C-C: vinyl radical ([CH]=C) + BrC1C[CH]CO1, 99.1
- C-H: C=CC1CO[C](Br)C1 + hydrogen atom ([H]), 96.9
- C-H: C=CC1[CH]OC(Br)C1 + hydrogen atom ([H]), 96.0
- C-H: C=CC1[CH]C(Br)OC1 + hydrogen atom ([H]), 95.7
- C-H: C=C[C]1COC(Br)C1 + hydrogen atom ([H]), 83.7
- C-Br: C=CC1C[CH]OC1 + bromine atom ([Br]), 69.5